Enthalpies of homolysis of O=P(O)(O)OCC(O)Cl (calculated, gas phase, 298.15 K, ±2 kJ/mol)

| bond | radicals formed | enthalpy of homolysis (kJ/mol) |
| --- | --- | --- |
| C-Cl | O=P(O)(O)OC[CH]O + [Cl] (chlorine atom) | 334 |
| C-C | [CH2]OP(=O)(O)O + O[CH]Cl | 380 |
| C-O | [O]P(=O)(O)O + [CH2]C(O)Cl | 399 |
| C-H | O=P(O)(O)OC[C](O)Cl + [H] (hydrogen atom) | 401 |
| C-H | O=P(O)(O)O[CH]C(O)Cl + [H] (hydrogen atom) | 408 |
| C-O | O=P(O)(O)OC[CH]Cl + [OH] (hydroxyl radical) | 419 |
| O-H | [O]C(Cl)COP(=O)(O)O + [H] (hydrogen atom) | 457 |
| O-P | O=[P](O)O + [O]CC(O)Cl | 483 |
| O-H | [O]P(=O)(O)OCC(O)Cl + [H] (hydrogen atom) | 496 |
| O-P | O=[P](O)OCC(O)Cl + [OH] (hydroxyl radical) | 525 |